**Conformers of c1cncc(CN[C@H]2SCCN[C@@H]3CCCC[C@@H]32)c1 (calculated, gas phase, atoms numbered as in the SMILES, hydrogens last, ±0.1 kcal/mol)**

conformer	shape	relative energy (kcal/mol)
1	C4-C5-C6-N7 76°; C5-C6-N7-C8 58°; C6-N7-C8-S9 79°; N12 on C13 axial; C8 on C18 equatorial	0.00
2	C4-C5-C6-N7 -125°; C5-C6-N7-C8 179°; C6-N7-C8-S9 -56°; N12 on C13 axial; C8 on C18 equatorial	0.34
3	C4-C5-C6-N7 -48°; C5-C6-N7-C8 -84°; C6-N7-C8-S9 -55°; N12 on C13 axial; C8 on C18 equatorial	0.53
4	C4-C5-C6-N7 41°; C5-C6-N7-C8 94°; C6-N7-C8-S9 166°; N12 on C13 axial; C8 on C18 equatorial	1.55
5	C4-C5-C6-N7 123°; C5-C6-N7-C8 -66°; C6-N7-C8-S9 110°; N12 on C13 axial; C8 on C18 equatorial	1.98